Calculated positions (Å), a relaxed molecule. Atoms in no particular order

atom x y z
C1 1.348 1.011 -0.345
H2 -1.322 -1.873 0.637
H3 -0.583 -0.394 -2.583
H4 -2.180 -0.121 -1.891
H5 -1.490 2.525 0.393
C6 -1.439 1.523 0.823
C7 -0.397 -1.313 0.528
H8 -1.022 1.607 1.826
H9 1.376 2.002 -0.800
C10 -1.164 0.270 -1.942
Si11 -0.405 0.390 -0.241
C12 0.706 -1.872 0.955
H13 2.184 -2.219 2.378
H14 -1.208 1.249 -2.422
H15 2.449 -2.982 0.707
C16 1.840 -2.380 1.366
H17 1.801 1.080 0.643
H18 1.965 0.344 -0.947
H19 -2.460 1.150 0.916

Bonds of each atom but hydrogen, with their lengths:
C1: H9 1.091, Si11 1.863, H17 1.089, H18 1.090
C6: H5 1.092, H8 1.089, Si11 1.867, H19 1.091
C7: H2 1.087, Si11 1.869, C12 1.308
C10: H3 1.091, H4 1.090, Si11 1.867, H14 1.091
Si11: C1 1.863, C6 1.867, C7 1.869, C10 1.867
C12: C7 1.308, C16 1.309
C16: C12 1.309, H13 1.081, H15 1.081

Double bonds: C7=C12, C12=C16

SMILES: C=C=C[Si](C)(C)C

Atoms in the order of the SMILES: C16, C12, C7, Si11, C1, C10, C6